# Computed enthalpies of isomers of C11H22OSi (isolated molecules, 298.15 K, from a machine-learned potential, ±0.6 kcal/mol)

isomer,enthalpy above the lowest of these (kcal/mol)
C[Si](C)(C)[C@@H]1CCC=C[C@H]1CCO,1.5
C[Si](C)(C)[C@@H]1C=CCC[C@H]1CCO,0.0